**Computed bonds broken and formed (isolated molecules, 298.15 K, bond dissociation enthalpies in kcal/mol, ±0.5 kcal/mol)**

CC(N)C(=O)OCCO + O (water) → O=C(O)OCCO + CCN (ethylamine): ΔH 1.5 kcal/mol
  broken: C-C in CC(N)C(=O)OCCO 86.6, O-H in O (water) 118.6
  formed: C-O in O=C(O)OCCO 112.0, C-H in CCN (ethylamine) 91.7

CC(N)C(=O)OCO + Cl (hydrogen chloride) → CC(N)Cl + O=COCO: ΔH 7.4 kcal/mol
  broken: C-C in CC(N)C(=O)OCO 87.3, Cl-H in Cl (hydrogen chloride) 103.0
  formed: C-Cl in CC(N)Cl 83.2, C-H in O=COCO 99.7

CCC(N)C(=O)OC + CCl (chloromethane) → CCC(C)C(=O)OC + NCl: ΔH 19.5 kcal/mol
  broken: C-N in CCC(N)C(=O)OC 80.5, C-Cl in CCl (chloromethane) 83.6
  formed: C-C in CCC(C)C(=O)OC 83.3, N-Cl in NCl 61.3